Bond strengths, computed (gas phase, 298.15 K, some bonds left out, ±0.6 kcal/mol)

CC(=O)Nc1cccc(NCBr)c1:

| bond | radicals formed | bond dissociation enthalpy (kcal/mol) |
| --- | --- | --- |
| C-H | CC(=O)Nc1[c]ccc(NCBr)c1 + [H] (hydrogen atom) | 114.0 |
| C-H | CC(=O)Nc1cc[c]c(NCBr)c1 + [H] (hydrogen atom) | 113.7 |
| C-H | CC(=O)Nc1c[c]cc(NCBr)c1 + [H] (hydrogen atom) | 112.9 |
| C-H | CC(=O)Nc1[c]c(NCBr)ccc1 + [H] (hydrogen atom) | 112.8 |
| C-N | CC([NH])=O + BrCNc1c[c]ccc1 | 110.6 |
| C-N | CC(=O)Nc1c[c]ccc1 + [NH]CBr | 104.5 |
| C-H | [CH2]C(=O)Nc1cccc(NCBr)c1 + [H] (hydrogen atom) | 97.9 |
| N-H | CC(=O)[N]c1cccc(NCBr)c1 + [H] (hydrogen atom) | 96.4 |
| C-H | CC(=O)Nc1cccc(N[CH]Br)c1 + [H] (hydrogen atom) | 96.2 |
| N-H | CC(=O)Nc1cccc([N]CBr)c1 + [H] (hydrogen atom) | 92.6 |
| C-C | [CH3] (methyl radical) + O=[C]Nc1cccc(NCBr)c1 | 88.1 |
| C-N | C[C]=O (acetyl radical) + [NH]c1cccc(NCBr)c1 | 83.8 |
| C-N | CC(=O)Nc1cccc([NH])c1 + [CH2]Br | 77.2 |
| C-Br | [CH2]Nc1cccc(NC(C)=O)c1 + [Br] (bromine atom) | 65.4 |

CC(=O)Nc1cccc(NCC#N)c1:

| bond | radicals formed | bond dissociation enthalpy (kcal/mol) |
| --- | --- | --- |
| C-H | CC(=O)Nc1[c]ccc(NCC#N)c1 + [H] (hydrogen atom) | 114.2 |
| C-H | CC(=O)Nc1cc[c]c(NCC#N)c1 + [H] (hydrogen atom) | 113.3 |
| C-H | CC(=O)Nc1c[c]cc(NCC#N)c1 + [H] (hydrogen atom) | 112.9 |
| C-H | CC(=O)Nc1[c]c(NCC#N)ccc1 + [H] (hydrogen atom) | 111.9 |
| C-N | CC([NH])=O + N#CCNc1c[c]ccc1 | 110.7 |
| C-C | [CH2]Nc1cccc(NC(C)=O)c1 + [C]#N | 108.8 |
| C-N | CC(=O)Nc1c[c]ccc1 + N#CC[NH] | 102.3 |
| C-H | [CH2]C(=O)Nc1cccc(NCC#N)c1 + [H] (hydrogen atom) | 97.9 |
| N-H | CC(=O)[N]c1cccc(NCC#N)c1 + [H] (hydrogen atom) | 96.2 |
| N-H | CC(=O)Nc1cccc([N]CC#N)c1 + [H] (hydrogen atom) | 88.9 |
| C-C | [CH3] (methyl radical) + N#CCNc1cccc(N[C]=O)c1 | 88.2 |
| C-N | C[C]=O (acetyl radical) + N#CCNc1cccc([NH])c1 | 83.9 |
| C-H | CC(=O)Nc1cccc(N[CH]C#N)c1 + [H] (hydrogen atom) | 82.8 |
| C-N | CC(=O)Nc1cccc([NH])c1 + [CH2]C#N | 64.2 |

CC(=O)Nc1cccc(NCC(=O)O)c1:

| bond | radicals formed | bond dissociation enthalpy (kcal/mol) |
| --- | --- | --- |
| C-H | CC(=O)Nc1[c]ccc(NCC(=O)O)c1 + [H] (hydrogen atom) | 114.2 |
| C-H | CC(=O)Nc1cc[c]c(NCC(=O)O)c1 + [H] (hydrogen atom) | 114.1 |
| C-H | CC(=O)Nc1[c]c(NCC(=O)O)ccc1 + [H] (hydrogen atom) | 112.8 |
| C-H | CC(=O)Nc1c[c]cc(NCC(=O)O)c1 + [H] (hydrogen atom) | 112.7 |
| C-O | CC(=O)Nc1cccc(NC[C]=O)c1 + [OH] (hydroxyl radical) | 110.6 |
| C-N | CC([NH])=O + O=C(O)CNc1c[c]ccc1 | 110.5 |
| C-N | CC(=O)Nc1c[c]ccc1 + [NH]CC(=O)O | 101.9 |
| C-H | [CH2]C(=O)Nc1cccc(NCC(=O)O)c1 + [H] (hydrogen atom) | 97.8 |
| N-H | CC(=O)[N]c1cccc(NCC(=O)O)c1 + [H] (hydrogen atom) | 95.9 |
| N-H | CC(=O)Nc1cccc([N]CC(=O)O)c1 + [H] (hydrogen atom) | 89.1 |
| C-C | [CH3] (methyl radical) + O=[C]Nc1cccc(NCC(=O)O)c1 | 87.8 |
| C-C | [CH2]Nc1cccc(NC(C)=O)c1 + O=[C]O | 84.0 |
| C-N | C[C]=O (acetyl radical) + [NH]c1cccc(NCC(=O)O)c1 | 83.3 |
| C-H | CC(=O)Nc1cccc(N[CH]C(=O)O)c1 + [H] (hydrogen atom) | 79.0 |
| C-N | CC(=O)Nc1cccc([NH])c1 + [CH2]C(=O)O | 70.2 |